# Conformers, computed (isolated molecules, atoms numbered as in the SMILES, hydrogens last, from a machine-learned potential, ±0.1 kcal/mol)

## OC[C@H]1N[C@@H]1[C@H]1CO1

conformer: shape | energy above the lowest (kcal/mol)
1: H9-O1-C2-C3 43°; O1-C2-C3-N4 -34°; N4-C5-C6-C7 -117°; hydrogen bond O1-H···N4 2.19 Å | 0.00
2: H9-O1-C2-C3 -55°; O1-C2-C3-N4 71°; N4-C5-C6-C7 -116° | 1.17
3: H9-O1-C2-C3 43°; O1-C2-C3-N4 -33°; N4-C5-C6-C7 117°; hydrogen bond O1-H···N4 2.19 Å | 1.66
4: H9-O1-C2-C3 -175°; O1-C2-C3-N4 -154°; N4-C5-C6-C7 -117° | 2.63
5: H9-O1-C2-C3 63°; O1-C2-C3-N4 -156°; N4-C5-C6-C7 -115° | 2.69

## OC[C@H]1N[C@@H]1OC(F)(F)F

1: H11-O1-C2-C3 48°; O1-C2-C3-N4 -35°; N4-C5-O6-C7 -160°; C5-O6-C7-F8 -178°; hydrogen bond O1-H···N4 2.26 Å | 0.00
2: H11-O1-C2-C3 174°; O1-C2-C3-N4 -38°; N4-C5-O6-C7 93°; C5-O6-C7-F8 -178° | 0.64
3: H11-O1-C2-C3 176°; O1-C2-C3-N4 -38°; N4-C5-O6-C7 -157°; C5-O6-C7-F8 -59° | 0.78
4: H11-O1-C2-C3 -58°; O1-C2-C3-N4 69°; N4-C5-O6-C7 -160°; C5-O6-C7-F8 -177° | 0.98
5: H11-O1-C2-C3 59°; O1-C2-C3-N4 -164°; N4-C5-O6-C7 -163°; C5-O6-C7-F8 -60° | 2.28